Bond strengths (computed, isolated molecules, 298.15 K, some bonds left out, machine-learned potential, ±2 kJ/mol)

CC(C)c1oc(F)cc1C(N)=O

bond	radicals formed	bond dissociation enthalpy (kJ/mol)
C-C	[CH3] + C[CH]c1oc(F)cc1C(N)=O	302
C-H	C[C](C)c1oc(F)cc1C(N)=O + [H]	354
C-N	CC(C)c1oc(F)cc1[C]=O + [NH2]	408
C-H	[CH2]C(C)c1oc(F)cc1C(N)=O + [H]	429
C-C	CC(C)c1[c]cc(F)o1 + N[C]=O	453
N-H	CC(C)c1oc(F)cc1C([NH])=O + [H]	464
C-C	C[CH]C + NC(=O)c1[c]oc(F)c1	469
C-H	CC(C)c1oc(F)[c]c1C(N)=O + [H]	506
C-F	CC(C)c1o[c]cc1C(N)=O + [F]	545

CCc1cc(C(=O)OC)c(N)o1

bond	radicals formed	bond dissociation enthalpy (kJ/mol)
C-C	[CH3] + [CH2]c1cc(C(=O)OC)c(N)o1	306
N-H	CCc1cc(C(=O)OC)c([NH])o1 + [H]	348
C-H	C[CH]c1cc(C(=O)OC)c(N)o1 + [H]	349
C-O	CCc1cc(C([O])=O)c(N)o1 + [CH3]	371
C-H	[CH2]OC(=O)c1cc(CC)oc1N + [H]	413
C-O	CCc1cc([C]=O)c(N)o1 + C[O]	423
C-H	[CH2]Cc1cc(C(=O)OC)c(N)o1 + [H]	428
C-C	[CH2]C + COC(=O)c1c[c]oc1N	474
C-N	CCc1cc(C(=O)OC)[c]o1 + [NH2]	494
C-H	CCc1[c]c(C(=O)OC)c(N)o1 + [H]	504
C-C	CCc1c[c]c(N)o1 + CO[C]=O	513

CCc1cc(C(C)C)c(CC)o1

bond	radicals formed	bond dissociation enthalpy (kJ/mol)
C-C	[CH2]c1oc(CC)cc1C(C)C + [CH3]	307
C-C	[CH3] + [CH2]c1cc(C(C)C)c(CC)o1	309
C-C	C[CH]c1cc(CC)oc1CC + [CH3]	323
C-H	C[CH]c1oc(CC)cc1C(C)C + [H]	350
C-H	C[CH]c1cc(C(C)C)c(CC)o1 + [H]	351
C-H	CCc1cc([C](C)C)c(CC)o1 + [H]	370
C-H	[CH2]C(C)c1cc(CC)oc1CC + [H]	426
C-H	[CH2]Cc1cc(C(C)C)c(CC)o1 + [H]	427
C-H	[CH2]Cc1oc(CC)cc1C(C)C + [H]	427
C-C	CCc1[c]cc(CC)o1 + C[CH]C	450
C-C	[CH2]C + CCc1o[c]cc1C(C)C	465
C-C	CCc1cc(C(C)C)[c]o1 + [CH2]C	465
C-H	CCc1[c]c(C(C)C)c(CC)o1 + [H]	498

CCc1cc(C(F)(F)F)oc1C(=O)OC

bond	radicals formed	bond dissociation enthalpy (kJ/mol)
C-C	[CH3] + [CH2]c1cc(C(F)(F)F)oc1C(=O)OC	326
C-O	CCc1cc(C(F)(F)F)oc1C([O])=O + [CH3]	375
C-H	[CH2]OC(=O)c1oc(C(F)(F)F)cc1CC + [H]	416
C-O	CCc1cc(C(F)(F)F)oc1[C]=O + C[O]	420
C-H	[CH2]Cc1cc(C(F)(F)F)oc1C(=O)OC + [H]	429
C-C	[CH2]C + COC(=O)c1[c]cc(C(F)(F)F)o1	471
C-C	CCc1c[c]oc1C(=O)OC + F[C](F)F	478
C-C	CCc1[c]oc(C(F)(F)F)c1 + CO[C]=O	480
C-F	CCc1cc([C](F)F)oc1C(=O)OC + [F]	488
C-H	CCc1[c]c(C(F)(F)F)oc1C(=O)OC + [H]	507